**Reaction enthalpies from bond strengths (calculated, gas phase, 298.15 K, bond dissociation enthalpies in kJ/mol, ±1.8 kJ/mol)**

Oc1nc(F)co1 + [H][H] (hydrogen) -> Oc1ncco1 + F (hydrogen fluoride)
Broken: C-F in Oc1nc(F)co1 542, H-H in [H][H] (hydrogen) 435
Formed: C-H in Oc1ncco1 499, F-H in F (hydrogen fluoride) 570
ΔH = 977 - 1069 = -92 kJ/mol